Calculated isomers (gas phase, 298.15 K)

C8H10ClNO (±0.5 kcal/mol)

isomer: relative enthalpy (kcal/mol)
C[C@@](N)(O)c1ccc(Cl)cc1: 0.0
NC(=O)[C@H]1C=C[C@@H](CCl)C=C1: 10.4
COc1cccc(NCCl)c1: 16.6
COCNc1cccc(Cl)c1: 19.1
C/N=C(/CCl)Cc1ccco1: 34.9

C12H18ClN3O2S (±0.3 kcal/mol)

O=S(=O)(NC1CCCC1)[C@@H]1Cc2nc[nH]c2C[C@H]1Cl: 0.0
O=S(=O)(NC1CCCC1)[C@@H]1Cc2nc[nH]c2C[C@@H]1Cl: 1.0

C10H9FN2 (±0.6 kcal/mol)

N#CC[C@@H]1N[C@@H]1c1ccc(F)cc1: 0.0
N#Cc1ccc([C@@H]2N[C@H]2CF)cc1: 0.7
Fc1ccc(N2C=CNC=C2)cc1: 4.9
N#CC[C@@H]1CN1c1ccc(F)cc1: 5.1
N#CC[N@@]1C[C@@H]1c1ccc(F)cc1: 8.1

C4H4BrN3 (±0.4 kcal/mol)

Nc1ccnc(Br)n1: 0.0
Nc1ncc(Br)cn1: 0.3
Nc1ccc(Br)nn1: 26.3
Nc1ccnnc1Br: 27.4

C13H18O3Si (±0.3 kcal/mol)

C[Si](C)(C)[C@@H]1COC(=O)[C@@H]1Oc1ccccc1: 0.0
C[Si](C)(C)[C@@H]1COC(=O)[C@H]1Oc1ccccc1: 0.7

C15H20N4O2S (±0.3 kcal/mol)

C#C[C@@]12CCC[C@H]1[C@H](CC(=O)c1nn[nH]n1)[C@@H](CCO)CS2: 0.0
C#C[C@@]12CCC[C@H]1[C@@H](CC(=O)c1nn[nH]n1)[C@H](CCO)CS2: 2.7
C#C[C@@]12CCC[C@H]1[C@@H](CC(=O)c1nn[nH]n1)[C@@H](CCO)CS2: 2.9
C#C[C@@]12CCC[C@@H]1[C@@H](CC(=O)c1nn[nH]n1)[C@H](CCO)CS2: 3.8

C11H15Br (±0.5 kcal/mol)

CC(C)(CBr)Cc1ccccc1: 0.0
CC(C)(C)[C@@H](Br)c1ccccc1: 0.8
CC(C)[C@@H](Br)Cc1ccccc1: 0.9
BrCCCCCc1ccccc1: 4.8

C14H16O2 (±0.3 kcal/mol)

C=C[C@@H]1CC[C@@H](c2ccc(OC)cc2)C1=O: 0.0
C=C[C@@H]1CC[C@H](c2ccc(OC)cc2)C1=O: 0.2